Electron affinities of radicals (computed, isolated molecules, 298.15 K, from a machine-learned potential, ±2 kJ/mol)

| radical | anion | electron affinity (kJ/mol) |
| --- | --- | --- |
| CC(=O)[CH]C=CCN(C)C | CC(=O)[CH-]C=CCN(C)C | 178.4 |
| [CH2]C(=O)CC=CCN(C)C | [CH2-]C(=O)CC=CCN(C)C | 192.5 |
| O=C[CH]N=CCO | O=C[CH-]N=CCO | 213.6 |
| [O]CC=NCC=O | O=CCN=CC[O-] | 247.6 |